Electron affinities of radicals, computed (isolated molecules, 298.15 K, ±0.02 eV)

radical                         anion                            electron affinity (eV)
[CH2]C(=O)Oc1nc2ccc(S)cc2[nH]1  [CH2-]C(=O)Oc1nc2ccc(S)cc2[nH]1  2.947
CC(=O)Oc1nc2ccc([S])cc2[nH]1    CC(=O)Oc1nc2ccc([S-])cc2[nH]1    2.331
CC(=O)OC1=Nc2ccc(S)cc2[N]1      CC(=O)Oc1nc2ccc(S)cc2[n-]1       3.515
[CH2]C(=O)CC(=O)Nc1cccc(C)c1    [CH2-]C(=O)CC(=O)Nc1cccc(C)c1    2.752
CC(=O)[CH]C(=O)Nc1cccc(C)c1     CC(=O)[CH-]C(=O)Nc1cccc(C)c1     3.072
CC(=O)CC(=O)[N]c1cccc(C)c1      CC(=O)CC(=O)[N-]c1cccc(C)c1      3.024
N#C[CH]CC(F)CC(=O)O             N#C[CH-]CC(F)CC(=O)O             1.942
N#CCCC(F)[CH]C(=O)O             N#CCCC(F)[CH-]C(=O)O             2.641
N#CCCC(F)CC([O])=O              N#CCCC(F)CC(=O)[O-]              4.084
[CH2]S(=O)(=O)C(O)(O)Cc1ccco1   [CH2-]S(=O)(=O)C(O)(O)Cc1ccco1   2.904
N#Cc1ocnc1C[O]                  N#Cc1ocnc1C[O-]                  2.633
[CH2]S(=O)(=O)CN=CCC=O          [CH2-]S(=O)(=O)CN=CCC=O          2.502
CS(=O)(=O)[CH]N=CCC=O           CS(=O)(=O)[CH-]N=CCC=O           2.425
CS(=O)(=O)CN=C[CH]C=O           CS(=O)(=O)CN=C[CH-]C=O           2.967